Distorted molecules: calculated positions (Å), relaxed positions (Å), forces (kJ/mol/Å, ±0.9) and work on the way back, half of force times distance (kJ/mol); atoms in the order of the SMILES, hydrogens last

CC[C@](O)(CCN)OC

atom x y z x0 y0 z0 Fx Fy Fz work
C1 1.569 2.028 -0.382 1.559 2.052 -0.368 -55.8 79.0 156.4 2.3
C2 0.819 0.983 -1.167 0.852 0.986 -1.191 187.6 -39.7 -185.0 5.3
C3 0.104 -0.043 -0.374 0.084 -0.045 -0.370 -112.4 -90.5 73.5 1.4
O4 -0.346 -1.045 -1.259 -0.332 -1.026 -1.281 178.9 96.1 -82.9 3.1
C5 -1.093 0.525 0.360 -1.101 0.571 0.371 77.3 147.2 179.0 4.1
C6 -1.887 -0.436 1.223 -1.886 -0.425 1.213 25.3 -28.5 -29.9 0.0
N7 -2.523 -1.446 0.376 -2.515 -1.447 0.362 68.3 -12.3 10.5 0.2
O8 0.931 -0.583 0.656 0.891 -0.609 0.656 -85.3 29.0 0.8 1.3
C9 2.028 -1.281 0.179 2.038 -1.299 0.198 98.9 -150.6 85.4 2.7
H10 0.863 2.700 0.181 0.853 2.680 0.172 50.5 -67.8 -38.4 0.6
H11 2.248 1.603 0.374 2.228 1.601 0.364 -24.4 5.8 -36.7 0.4
H12 2.128 2.714 -0.997 2.148 2.702 -1.013 26.2 -2.0 -45.6 0.6
H13 0.113 1.476 -1.834 0.141 1.441 -1.882 2.0 -20.6 -12.9 0.7
H14 1.573 0.392 -1.821 1.567 0.441 -1.809 -120.5 98.7 75.3 3.2
H15 -1.067 -1.470 -0.835 -1.064 -1.506 -0.854 -133.0 -86.4 76.3 0.6
H16 -0.701 1.348 1.048 -0.730 1.356 1.029 -48.6 -94.0 -77.5 1.1
H17 -1.742 1.015 -0.337 -1.755 1.037 -0.368 -39.6 24.2 -57.5 1.4
H18 -2.595 0.125 1.832 -2.614 0.117 1.823 -5.2 3.3 8.5 0.0
H19 -1.206 -0.973 1.868 -1.198 -0.934 1.886 14.9 4.5 28.9 0.4
H20 -3.262 -1.041 -0.140 -3.284 -1.045 -0.159 -83.3 37.5 -57.6 1.4
H21 -2.904 -2.198 0.911 -2.902 -2.192 0.926 -17.8 -34.5 31.5 0.1
H22 2.795 -0.614 -0.191 2.799 -0.614 -0.182 30.1 13.8 -22.2 0.0
H23 2.457 -1.848 1.058 2.441 -1.827 1.058 -41.8 60.7 -92.0 1.0
H24 1.751 -2.015 -0.590 1.779 -2.014 -0.582 7.4 26.9 12.1 0.2

Sum of the work: 32.0 kJ/mol. Energy above the relaxed shape: 32.8 kJ/mol

COCC[C@H](O)[C@@H](O)Cc1ccccc1

atom x y z x0 y0 z0 Fx Fy Fz work
C1 -1.157 3.906 1.652 -1.139 3.859 1.655 77.3 -247.1 78.0 6.6
O2 -1.596 2.677 0.990 -1.583 2.694 0.994 -2.3 141.1 -6.0 1.2
C3 -1.132 1.515 1.616 -1.105 1.517 1.624 111.9 -26.8 93.5 1.9
C4 -1.584 0.274 0.857 -1.589 0.307 0.855 -167.9 141.4 3.7 2.7
C5 -1.141 0.333 -0.590 -1.133 0.319 -0.596 60.2 6.3 -67.0 0.4
O6 -1.867 1.287 -1.381 -1.855 1.286 -1.354 34.2 109.6 144.8 2.1
C7 -1.389 -0.951 -1.311 -1.374 -0.999 -1.315 33.2 -156.1 -18.0 4.0
O8 -1.038 -0.839 -2.699 -1.047 -0.848 -2.686 -22.5 -2.2 60.4 0.5
C9 -0.562 -2.145 -0.761 -0.565 -2.174 -0.771 -15.2 -65.7 -54.4 1.2
C10 0.919 -1.857 -0.580 0.898 -1.889 -0.556 -152.0 -59.7 90.3 3.6
C11 1.731 -1.664 -1.655 1.752 -1.661 -1.638 121.7 39.2 -68.0 0.8
C12 3.080 -1.366 -1.474 3.095 -1.370 -1.431 5.0 -30.2 211.1 4.6
C13 3.620 -1.320 -0.154 3.610 -1.304 -0.139 -101.2 12.2 -150.6 -0.5
C14 2.764 -1.554 0.914 2.772 -1.539 0.944 181.0 35.4 96.8 2.4
C15 1.455 -1.830 0.702 1.427 -1.829 0.732 -252.4 -43.5 130.7 5.5
H16 -0.052 3.942 1.662 -0.047 3.917 1.657 -39.2 -5.9 0.0 0.0
H17 -1.517 4.725 1.105 -1.546 4.713 1.123 -70.3 88.8 -57.6 0.0
H18 -1.510 3.871 2.703 -1.494 3.876 2.690 5.5 28.3 -55.4 0.5
H19 -0.013 1.531 1.663 -0.008 1.535 1.643 -52.5 -0.5 -17.6 0.0
H20 -1.452 1.503 2.677 -1.460 1.487 2.660 -13.2 -11.4 -36.5 0.5
H21 -1.193 -0.584 1.375 -1.197 -0.578 1.359 12.9 -39.8 7.9 -0.2
H22 -2.721 0.260 0.886 -2.679 0.255 0.884 121.5 -22.8 -4.9 2.6
H23 -0.049 0.565 -0.643 -0.061 0.543 -0.641 -59.7 -9.4 7.6 0.5
H24 -1.801 2.106 -0.828 -1.840 2.104 -0.844 -31.0 -65.4 -82.3 1.3
H25 -2.459 -1.214 -1.205 -2.441 -1.241 -1.218 27.3 16.9 -14.3 0.1
H26 -1.399 0.003 -2.989 -1.393 0.011 -2.946 -1.7 10.8 -0.2 0.0
H27 -0.687 -2.974 -1.501 -0.687 -2.988 -1.487 10.9 64.8 34.8 -0.2
H28 -0.987 -2.571 0.167 -1.010 -2.508 0.167 12.8 53.2 -26.9 1.5
H29 1.323 -1.719 -2.639 1.352 -1.700 -2.641 -19.1 2.0 -46.6 -0.2
H30 3.727 -1.210 -2.288 3.742 -1.195 -2.278 54.0 18.2 -90.1 0.1
H31 4.646 -1.056 -0.001 4.656 -1.080 0.020 33.4 -2.5 6.8 0.3
H32 3.167 -1.496 1.932 3.163 -1.499 1.952 -21.9 -10.1 -39.1 -0.3
H33 0.746 -2.029 1.584 0.783 -2.021 1.582 119.7 31.3 -130.7 2.5

Sum of the work: 46.0 kJ/mol. Energy above the relaxed shape: 46.5 kJ/mol